# Calculated reaction enthalpies from bond strengths (isolated molecules, 298.15 K, bond dissociation enthalpies in kJ/mol, ±1.9 kJ/mol)

CC(=CS)C1CC1 + N (ammonia) -> NCC(=CS)C1CC1 + [H][H] (hydrogen): ΔH 81.1 kJ/mol
  broken: C-H in CC(=CS)C1CC1 356.5, N-H in N (ammonia) 448.6
  formed: C-N in NCC(=CS)C1CC1 288.6, H-H in [H][H] (hydrogen) 435.4